Computed conformers (gas phase, atoms numbered as in the SMILES, hydrogens last, machine-learned potential, ±0.1 kcal/mol)

OB(O)[C@H]1CCc2cnccc21:

{"conformer": "1", "shape": "H13-O1-B2-O3 -178°; O1-B2-O3-H14 0°; O1-B2-C4-C5 -127°", "energy_above_the_lowest_kcal_per_mol": 0.00}
{"conformer": "2", "shape": "H13-O1-B2-O3 -2°; O1-B2-O3-H14 -180°; O1-B2-C4-C5 170°", "energy_above_the_lowest_kcal_per_mol": 1.54}
{"conformer": "3", "shape": "H13-O1-B2-O3 -179°; O1-B2-O3-H14 -179°; O1-B2-C4-C5 -120°", "energy_above_the_lowest_kcal_per_mol": 2.53}
{"conformer": "4", "shape": "H13-O1-B2-O3 1°; O1-B2-O3-H14 -3°; O1-B2-C4-C5 -18°", "energy_above_the_lowest_kcal_per_mol": 3.36}

OB(O)[C@H]1CCc2cncnc2C1:

{"conformer": "1", "shape": "H14-O1-B2-O3 0°; O1-B2-O3-H15 -178°; O1-B2-C4-C5 50°", "energy_above_the_lowest_kcal_per_mol": 0.00}
{"conformer": "2", "shape": "H14-O1-B2-O3 0°; O1-B2-O3-H15 -180°; O1-B2-C4-C5 -130°", "energy_above_the_lowest_kcal_per_mol": 1.05}
{"conformer": "3", "shape": "H14-O1-B2-O3 -1°; O1-B2-O3-H15 0°; O1-B2-C4-C5 33°", "energy_above_the_lowest_kcal_per_mol": 2.90}
{"conformer": "4", "shape": "H14-O1-B2-O3 -180°; O1-B2-O3-H15 180°; O1-B2-C4-C5 -8°", "energy_above_the_lowest_kcal_per_mol": 3.02}
{"conformer": "5", "shape": "H14-O1-B2-O3 -179°; O1-B2-O3-H15 179°; O1-B2-C4-C5 -147°", "energy_above_the_lowest_kcal_per_mol": 3.07}

OB(O)[C@H]1CCc2sncc2C[C@](F)(C(F)(F)F)C1:

{"conformer": "1", "shape": "H20-O1-B2-O3 -178°; O1-B2-O3-H21 -1°; O1-B2-C4-C5 -144°; C12-C13-C15-F16 178°", "energy_above_the_lowest_kcal_per_mol": 0.00}
{"conformer": "2", "shape": "H20-O1-B2-O3 -6°; O1-B2-O3-H21 3°; O1-B2-C4-C5 161°; C12-C13-C15-F16 173°", "energy_above_the_lowest_kcal_per_mol": 1.45}
{"conformer": "3", "shape": "H20-O1-B2-O3 -1°; O1-B2-O3-H21 1°; O1-B2-C4-C5 24°; C12-C13-C15-F16 -62°", "energy_above_the_lowest_kcal_per_mol": 2.14}

OB(O)[C@H]1CN[C@@H]2CCCC[C@H](CSc3nnns3)[C@H]2C1:

{"conformer": "1", "shape": "H22-O1-B2-O3 -1°; O1-B2-O3-H23 -179°; O1-B2-C4-C5 40°; C11-C12-C13-S14 67°; C12-C13-S14-C15 77°; B2 on C4 equatorial; C8 on C7 equatorial; C12 on C20 equatorial", "energy_above_the_lowest_kcal_per_mol": 0.00}
{"conformer": "2", "shape": "H22-O1-B2-O3 -179°; O1-B2-O3-H23 180°; O1-B2-C4-C5 -177°; C11-C12-C13-S14 165°; C12-C13-S14-C15 105°; B2 on C4 equatorial; C8 on C7 equatorial; C12 on C20 equatorial", "energy_above_the_lowest_kcal_per_mol": 4.97}
{"conformer": "3", "shape": "H22-O1-B2-O3 179°; O1-B2-O3-H23 179°; O1-B2-C4-C5 171°; C11-C12-C13-S14 -73°; C12-C13-S14-C15 172°; B2 on C4 equatorial; C8 on C7 equatorial; C12 on C20 equatorial", "energy_above_the_lowest_kcal_per_mol": 5.22}
{"conformer": "4", "shape": "H22-O1-B2-O3 1°; O1-B2-O3-H23 -1°; O1-B2-C4-C5 -170°; C11-C12-C13-S14 53°; C12-C13-S14-C15 76°; B2 on C4 equatorial; C8 on C7 equatorial; C12 on C20 equatorial", "energy_above_the_lowest_kcal_per_mol": 5.59}

OB(O)[C@H]1CN[C@@H]2CCCC[C@H](CSc3nnns3)[C@@H]2C1:

{"conformer": "1", "shape": "H22-O1-B2-O3 -1°; O1-B2-O3-H23 -175°; O1-B2-C4-C5 40°; C11-C12-C13-S14 -175°; C12-C13-S14-C15 -176°; B2 on C4 axial; C8 on C7 axial; C12 on C20 equatorial", "energy_above_the_lowest_kcal_per_mol": 0.00}
{"conformer": "2", "shape": "H22-O1-B2-O3 178°; O1-B2-O3-H23 177°; O1-B2-C4-C5 153°; C11-C12-C13-S14 68°; C12-C13-S14-C15 177°; B2 on C4 axial; C8 on C7 axial; C12 on C20 equatorial; hydrogen bond O3-H···N6 1.92 Å", "energy_above_the_lowest_kcal_per_mol": 1.17}
{"conformer": "3", "shape": "H22-O1-B2-O3 1°; O1-B2-O3-H23 -1°; O1-B2-C4-C5 -162°; C11-C12-C13-S14 72°; C12-C13-S14-C15 76°; B2 on C4 axial; C8 on C7 axial; C12 on C20 equatorial", "energy_above_the_lowest_kcal_per_mol": 1.86}
{"conformer": "4", "shape": "H22-O1-B2-O3 0°; O1-B2-O3-H23 -2°; O1-B2-C4-C5 -164°; C11-C12-C13-S14 64°; C12-C13-S14-C15 167°; B2 on C4 axial; C8 on C7 axial; C12 on C20 equatorial", "energy_above_the_lowest_kcal_per_mol": 5.36}
{"conformer": "5", "shape": "H22-O1-B2-O3 -1°; O1-B2-O3-H23 3°; O1-B2-C4-C5 -136°; C11-C12-C13-S14 -56°; C12-C13-S14-C15 179°; B2 on C4 axial; C8 on C7 axial; C12 on C20 equatorial", "energy_above_the_lowest_kcal_per_mol": 6.09}

OB(O)[C@H]1CNC[C@H]2COS[C@H]21:

{"conformer": "1", "shape": "H13-O1-B2-O3 -172°; O1-B2-O3-H14 -4°; O1-B2-C4-C5 -40°; hydrogen bond O1-H···N6 1.94 Å", "energy_above_the_lowest_kcal_per_mol": 0.00}
{"conformer": "2", "shape": "H13-O1-B2-O3 0°; O1-B2-O3-H14 -2°; O1-B2-C4-C5 34°; B2 on C4 equatorial; C9 on C8 equatorial; S11 on C12 axial", "energy_above_the_lowest_kcal_per_mol": 3.12}
{"conformer": "3", "shape": "H13-O1-B2-O3 -7°; O1-B2-O3-H14 5°; O1-B2-C4-C5 125°; B2 on C4 axial; C9 on C8 axial; S11 on C12 equatorial", "energy_above_the_lowest_kcal_per_mol": 6.52}
{"conformer": "4", "shape": "H13-O1-B2-O3 1°; O1-B2-O3-H14 1°; O1-B2-C4-C5 -122°; B2 on C4 axial; C9 on C8 axial; S11 on C12 equatorial", "energy_above_the_lowest_kcal_per_mol": 9.07}